## Proton affinities, calculated (gas phase, 298.15 K, ±0.5 kcal/mol)

### CC(=O)Nc1cc(Cl)[nH]n1

ion formed	atom	proton affinity (kcal/mol)
CC(=O)Nc1cc(Cl)[nH][nH+]1	N	219.4
CC(=[OH+])Nc1cc(Cl)[nH]n1	O	218.4

### CN(C)C(O)CC=O

ion formed	atom	proton affinity (kcal/mol)
C[NH+](C)C(O)CC=O	N	228.9

### CCCC=CCP(=O)(O)O

ion formed	atom	proton affinity (kcal/mol)
CCCC=CCP(O)(O)=[OH+]	O	209.9
CCCC=CCP(=O)(O)[OH2+]	O	180.4

### COc1nnoc1C(N)=O

ion formed	atom	proton affinity (kcal/mol)
COc1nnoc1C(N)=[OH+]	O	206.9
COc1[nH+]noc1C(N)=O	N	194.6
COc1n[nH+]oc1C(N)=O	N	188.1

### CN(C)CC(=O)c1cccc(S(C)(=O)=O)c1

ion formed	atom	proton affinity (kcal/mol)
C[NH+](C)CC(=O)c1cccc(S(C)(=O)=O)c1	N	229.9
CN(C)CC(=O)c1cccc(S(C)(=O)=[OH+])c1	O	197.6

### OB(O)c1cncnn1

ion formed	atom	proton affinity (kcal/mol)
OB(O)c1cncn[nH+]1	N	219.3
OB(O)c1cnc[nH+]n1	N	216.0
OB(O)c1c[nH+]cnn1	N	206.1
OB([OH2+])c1cncnn1	O	164.9

### COCOC(=O)C(N)O

ion formed	atom	proton affinity (kcal/mol)
COCOC(=O)C([NH3+])O	N	212.4
COCOC(=[OH+])C(N)O	O	202.4

### CC(=O)N1CCC(S(C)(=O)=O)CC1

ion formed	atom	proton affinity (kcal/mol)
CC(=[OH+])N1CCC(S(C)(=O)=O)CC1	O	221.4

### COCOC(=O)C(N)Cl

ion formed	atom	proton affinity (kcal/mol)
COCOC(=O)C([NH3+])Cl	N	206.1
COCOC(=[OH+])C(N)Cl	O	200.5

### O=C(COC(F)(F)F)NO

ion formed	atom	proton affinity (kcal/mol)
ONC(=[OH+])COC(F)(F)F	O	197.8

### O=C=NCF

ion formed	atom	proton affinity (kcal/mol)
O=C=[NH+]CF	N	174.3
[OH+]=C=NCF	O	161.4